Conformers (calculated, isolated molecules, atoms numbered as in the SMILES, hydrogens last, ±0.4 kJ/mol)

CC(=O)Oc1ccc2ccoc2c1:

| conformer | shape | ΔE (kJ/mol) |
| --- | --- | --- |
| 1 | C1-C2-O4-C5 180°; C2-O4-C5-C6 -69° | 0.00 |
| 2 | C1-C2-O4-C5 0°; C2-O4-C5-C6 -93° | 15.24 |

C=C[C@H](S/C=C\C#N)C(C)C:

| conformer | shape | ΔE (kJ/mol) |
| --- | --- | --- |
| 1 | C1-C2-C3-S4 -119°; C2-C3-S4-C5 61°; C3-S4-C5-C6 175°; C2-C3-C9-C10 56° | 0.00 |
| 2 | C1-C2-C3-S4 -119°; C2-C3-S4-C5 64°; C3-S4-C5-C6 175°; C2-C3-C9-C10 -169° | 2.07 |
| 3 | C1-C2-C3-S4 111°; C2-C3-S4-C5 -64°; C3-S4-C5-C6 -160°; C2-C3-C9-C10 -65° | 6.14 |
| 4 | C1-C2-C3-S4 132°; C2-C3-S4-C5 -49°; C3-S4-C5-C6 -171°; C2-C3-C9-C10 -162° | 6.59 |
| 5 | C1-C2-C3-S4 -122°; C2-C3-S4-C5 168°; C3-S4-C5-C6 171°; C2-C3-C9-C10 -71° | 6.60 |

C[C@H]1[C@H](CNC(=O)O)CC[C@]1(C)/C=N/O:

| conformer | shape | ΔE (kJ/mol) |
| --- | --- | --- |
| 1 | C2-C3-C4-N5 -62°; C3-C4-N5-C6 -105°; C4-N5-C6-O7 3°; N5-C6-O8-H24 -179°; C10-C11-C13-N14 129° | 0.00 |
| 2 | C2-C3-C4-N5 174°; C3-C4-N5-C6 -78°; C4-N5-C6-O7 -7°; N5-C6-O8-H24 179°; C10-C11-C13-N14 127° | 0.22 |
| 3 | C2-C3-C4-N5 -178°; C3-C4-N5-C6 -82°; C4-N5-C6-O7 -8°; N5-C6-O8-H24 179°; C10-C11-C13-N14 -118° | 5.81 |
| 4 | C2-C3-C4-N5 54°; C3-C4-N5-C6 81°; C4-N5-C6-O7 10°; N5-C6-O8-H24 -178°; C10-C11-C13-N14 -124° | 6.20 |

C[C@H]1[C@H](CNC(=O)O)CC[C@@]1(C)/C=N/O:

| conformer | shape | ΔE (kJ/mol) |
| --- | --- | --- |
| 1 | C2-C3-C4-N5 -61°; C3-C4-N5-C6 98°; C4-N5-C6-O7 -1°; N5-C6-O8-H24 -180°; C10-C11-C13-N14 2° | 0.00 |
| 2 | C2-C3-C4-N5 175°; C3-C4-N5-C6 -85°; C4-N5-C6-O7 -11°; N5-C6-O8-H24 179°; C10-C11-C13-N14 2° | 4.32 |
| 3 | C2-C3-C4-N5 -59°; C3-C4-N5-C6 -107°; C4-N5-C6-O7 3°; N5-C6-O8-H24 -180°; C10-C11-C13-N14 3° | 4.63 |
| 4 | C2-C3-C4-N5 174°; C3-C4-N5-C6 -78°; C4-N5-C6-O7 -7°; N5-C6-O8-H24 179°; C10-C11-C13-N14 -126° | 5.75 |
| 5 | C2-C3-C4-N5 66°; C3-C4-N5-C6 76°; C4-N5-C6-O7 6°; N5-C6-O8-H24 -179°; C10-C11-C13-N14 4° | 8.64 |